Molecules relaxed and distorted: computed positions (Å); atoms in the order of the SMILES, hydrogens last

## C[S@@](=O)[C@@H]1CC[C@H](C(C)(C)C)C1=O

0.503 eV higher:
Positions:
C1 3.021 1.968 1.217
S2 2.835 0.548 0.078
O3 3.993 -0.168 0.004
C4 1.618 -0.328 1.207
C5 1.469 -1.743 0.666
C6 0.343 -1.623 -0.365
C7 -0.660 -0.656 0.276
C8 -1.677 0.027 -0.659
C9 -1.000 1.081 -1.536
C10 -2.310 -1.040 -1.553
C11 -2.782 0.686 0.166
C12 0.224 0.279 1.095
O13 -0.090 1.343 1.579
H14 3.638 2.696 0.695
H15 3.552 1.572 2.081
H16 2.063 2.399 1.503
H17 2.033 -0.246 2.210
H18 1.167 -2.404 1.481
H19 2.403 -2.121 0.254
H20 -0.102 -2.586 -0.605
H21 0.735 -1.200 -1.292
H22 -1.228 -1.222 1.028
H23 -1.725 1.500 -2.233
H24 -0.184 0.655 -2.123
H25 -0.601 1.897 -0.935
H26 -1.582 -1.481 -2.233
H27 -2.751 -1.841 -0.958
H28 -3.102 -0.594 -2.156
H29 -3.515 1.148 -0.497
H30 -3.302 -0.056 0.775
H31 -2.380 1.450 0.827

Relaxed:
Positions:
C1 3.021 1.968 1.217
S2 2.734 0.610 0.084
O3 3.993 -0.168 0.004
C4 1.618 -0.328 1.207
C5 1.469 -1.743 0.666
C6 0.343 -1.623 -0.365
C7 -0.660 -0.656 0.276
C8 -1.677 0.027 -0.659
C9 -1.000 1.081 -1.536
C10 -2.310 -1.040 -1.553
C11 -2.782 0.686 0.166
C12 0.224 0.279 1.095
O13 -0.090 1.343 1.579
H14 3.638 2.696 0.695
H15 3.552 1.572 2.081
H16 2.063 2.399 1.503
H17 2.033 -0.246 2.210
H18 1.167 -2.404 1.481
H19 2.403 -2.121 0.254
H20 -0.102 -2.586 -0.605
H21 0.735 -1.200 -1.292
H22 -1.228 -1.222 1.028
H23 -1.725 1.500 -2.233
H24 -0.184 0.655 -2.123
H25 -0.601 1.897 -0.935
H26 -1.582 -1.481 -2.233
H27 -2.751 -1.841 -0.958
H28 -3.102 -0.594 -2.156
H29 -3.515 1.148 -0.497
H30 -3.302 -0.056 0.775
H31 -2.380 1.450 0.827

## CC(=O)OCN(C)C(=O)Cc1ccc(F)cc1

Relaxed:
Positions:
C1 0.203 3.004 0.373
C2 0.467 2.068 -0.765
O3 1.449 2.061 -1.465
O4 -0.548 1.195 -0.919
C5 -0.342 0.209 -1.954
N6 -1.287 -0.834 -1.782
C7 -2.674 -0.533 -2.102
C8 -1.061 -1.914 -0.960
O9 -1.977 -2.635 -0.609
C10 0.361 -2.187 -0.498
C11 0.740 -1.317 0.678
C12 -0.091 -1.260 1.798
C13 0.232 -0.459 2.886
C14 1.401 0.282 2.837
F15 1.713 1.068 3.882
C16 2.249 0.250 1.748
C17 1.907 -0.559 0.667
H18 0.077 2.428 1.287
H19 1.036 3.692 0.474
H20 -0.719 3.553 0.191
H21 -0.493 0.693 -2.917
H22 0.677 -0.152 -1.895
H23 -2.691 0.130 -2.964
H24 -3.179 -0.049 -1.266
H25 -3.195 -1.455 -2.334
H26 1.081 -2.062 -1.305
H27 0.364 -3.235 -0.205
H28 -1.003 -1.842 1.813
H29 -0.403 -0.403 3.757
H30 3.148 0.848 1.746
H31 2.559 -0.582 -0.197

1.799 eV higher:
Positions:
C1 0.255 3.074 0.315
C2 0.552 2.036 -0.769
O3 1.464 2.029 -1.480
O4 -0.476 1.153 -0.865
C5 -0.364 0.210 -1.975
N6 -1.309 -0.811 -1.792
C7 -2.649 -0.451 -2.051
C8 -1.085 -1.897 -0.940
O9 -1.986 -2.676 -0.565
C10 0.380 -2.180 -0.561
C11 0.775 -1.302 0.683
C12 -0.114 -1.255 1.802
C13 0.300 -0.447 2.854
C14 1.393 0.270 2.833
F15 1.684 1.132 3.871
C16 2.215 0.234 1.754
C17 1.871 -0.545 0.610
H18 0.087 2.492 1.287
H19 1.015 3.681 0.482
H20 -0.674 3.481 0.111
H21 -0.443 0.708 -2.919
H22 0.679 -0.161 -1.822
H23 -2.727 0.061 -3.015
H24 -3.191 -0.109 -1.313
H25 -3.147 -1.385 -2.360
H26 1.067 -2.042 -1.392
H27 0.341 -3.188 -0.266
H28 -0.980 -1.872 1.819
H29 -0.399 -0.404 3.776
H30 3.121 0.839 1.677
H31 2.541 -0.619 -0.230

## CC(C)c1ccc([Si](C)(C)C)[nH]1

4.413 eV higher:
Positions:
C1 0.233 -3.575 0.169
C2 -0.756 -2.780 -0.782
C3 -2.117 -2.829 -0.459
C4 -0.201 -1.496 -1.033
C5 0.201 -0.673 -2.235
C6 0.564 0.573 -1.790
C7 0.287 0.719 -0.497
Si8 0.472 1.990 0.696
C9 0.882 3.643 -0.397
C10 -1.035 2.404 1.662
C11 1.945 1.821 1.866
N12 -0.077 -0.469 -0.015
H13 1.375 -3.541 -0.415
H14 -0.119 -4.601 0.161
H15 0.312 -3.159 1.074
H16 -0.627 -3.358 -1.906
H17 -2.797 -2.413 -1.004
H18 -2.189 -2.334 0.573
H19 -2.498 -3.925 -0.274
H20 0.189 -1.218 -3.265
H21 0.795 1.393 -2.374
H22 0.097 3.795 -1.142
H23 0.986 4.499 0.221
H24 1.757 3.439 -1.033
H25 -1.901 2.826 0.951
H26 -0.912 3.302 2.219
H27 -1.176 1.601 2.244
H28 1.756 1.016 2.440
H29 2.139 2.534 2.562
H30 2.870 1.703 1.290
H31 -0.513 -0.693 0.882

Relaxed:
Positions:
C1 0.228 -3.614 0.018
C2 -0.703 -2.830 -0.909
C3 -2.145 -2.894 -0.405
C4 -0.244 -1.418 -1.088
C5 0.148 -0.736 -2.218
C6 0.478 0.588 -1.826
C7 0.284 0.702 -0.461
Si8 0.547 2.158 0.655
C9 0.921 3.634 -0.421
C10 -0.996 2.455 1.668
C11 1.972 1.831 1.821
N12 -0.156 -0.541 -0.041
H13 1.252 -3.593 -0.349
H14 -0.093 -4.652 0.094
H15 0.222 -3.190 1.023
H16 -0.666 -3.289 -1.899
H17 -2.817 -2.361 -1.074
H18 -2.231 -2.444 0.586
H19 -2.480 -3.929 -0.326
H20 0.189 -1.152 -3.211
H21 0.821 1.380 -2.469
H22 0.097 3.842 -1.104
H23 1.086 4.523 0.190
H24 1.821 3.467 -1.016
H25 -1.853 2.658 1.027
H26 -0.866 3.306 2.340
H27 -1.240 1.588 2.286
H28 1.792 0.940 2.425
H29 2.124 2.669 2.505
H30 2.898 1.672 1.268
H31 -0.390 -0.770 0.907